# Bond lengths and angles, computed (gas phase, atoms numbered as in the SMILES, hydrogens last)

## C[Si](C)(C)[C@H](c1cnon1)[C@H]1CCC[C@@]1(Cl)NN

| bond | length (Å) |
| --- | --- |
| C1-Si2 | 1.868 |
| Si2-C3 | 1.865 |
| Si2-C4 | 1.868 |
| Si2-C5 | 1.904 |
| C5-C6 | 1.491 |
| C6:C7 | 1.426 |
| C7:N8 | 1.299 |
| N8:O9 | 1.367 |
| O9:N10 | 1.374 |
| C5-C11 | 1.545 |
| C11-C12 | 1.545 |
| C12-C13 | 1.548 |
| C13-C14 | 1.532 |
| C14-C15 | 1.518 |
| C15-Cl16 | 1.882 |
| C15-N17 | 1.413 |
| N17-N18 | 1.426 |
| N10:C6 | 1.308 |
| C15-C11 | 1.538 |
| C1-H19 | 1.091 |
| C1-H20 | 1.091 |
| C1-H21 | 1.091 |
| C3-H22 | 1.090 |
| C3-H23 | 1.092 |
| C3-H24 | 1.090 |
| C4-H25 | 1.091 |
| C4-H26 | 1.091 |
| C4-H27 | 1.091 |
| C5-H28 | 1.094 |
| C7-H29 | 1.076 |
| C11-H30 | 1.088 |
| C12-H31 | 1.086 |
| C12-H32 | 1.088 |
| C13-H33 | 1.088 |
| C13-H34 | 1.088 |
| C14-H35 | 1.088 |
| C14-H36 | 1.091 |
| N17-H37 | 1.015 |
| N18-H38 | 1.010 |
| N18-H39 | 1.017 |

| angle | value (degrees) |
| --- | --- |
| C1-Si2-C3 | 110.1 |
| C1-Si2-C4 | 110.1 |
| C1-Si2-C5 | 107.0 |
| C3-Si2-C4 | 109.8 |
| C3-Si2-C5 | 113.1 |
| C4-Si2-C5 | 106.6 |
| Si2-C5-C6 | 111.8 |
| Si2-C5-C11 | 113.1 |
| C6-C5-C11 | 115.2 |
| C5-C6-C7 | 128.3 |
| C5-C6-N10 | 124.3 |
| C7-C6-N10 | 107.5 |
| C6-C7-N8 | 109.8 |
| C7-N8-O9 | 105.5 |

## C[Si](C)(C)[C@H](c1cnon1)[C@@H]1CCC[C@]1(Cl)NN

| bond | length (Å) |
| --- | --- |
| C1-Si2 | 1.867 |
| Si2-C3 | 1.866 |
| Si2-C4 | 1.869 |
| Si2-C5 | 1.914 |
| C5-C6 | 1.492 |
| C6:C7 | 1.426 |
| C7:N8 | 1.298 |
| N8:O9 | 1.367 |
| O9:N10 | 1.374 |
| C5-C11 | 1.536 |
| C11-C12 | 1.545 |
| C12-C13 | 1.546 |
| C13-C14 | 1.529 |
| C14-C15 | 1.519 |
| C15-Cl16 | 1.859 |
| C15-N17 | 1.417 |
| N17-N18 | 1.424 |
| N10:C6 | 1.305 |
| C15-C11 | 1.541 |
| C1-H19 | 1.089 |
| C1-H20 | 1.092 |
| C1-H21 | 1.091 |
| C3-H22 | 1.091 |
| C3-H23 | 1.090 |
| C3-H24 | 1.091 |
| C4-H25 | 1.091 |
| C4-H26 | 1.091 |
| C4-H27 | 1.091 |
| C5-H28 | 1.096 |
| C7-H29 | 1.076 |
| C11-H30 | 1.093 |
| C12-H31 | 1.089 |
| C12-H32 | 1.090 |
| C13-H33 | 1.088 |
| C13-H34 | 1.088 |
| C14-H35 | 1.085 |
| C14-H36 | 1.089 |
| N17-H37 | 1.015 |
| N18-H38 | 1.016 |
| N18-H39 | 1.009 |

| angle | value (degrees) |
| --- | --- |
| C1-Si2-C3 | 108.6 |
| C1-Si2-C4 | 110.0 |
| C1-Si2-C5 | 110.7 |
| C3-Si2-C4 | 110.4 |
| C3-Si2-C5 | 107.6 |
| C4-Si2-C5 | 109.5 |
| Si2-C5-C6 | 109.3 |
| Si2-C5-C11 | 114.1 |
| C6-C5-C11 | 113.2 |
| C5-C6-C7 | 130.8 |
| C5-C6-N10 | 121.6 |
| C7-C6-N10 | 107.6 |
| C6-C7-N8 | 109.5 |
| C7-N8-O9 | 105.7 |